## Reaction enthalpies from bond strengths, calculated (gas phase, 298.15 K, bond dissociation enthalpies in kcal/mol, from a machine-learned potential, ±0.5 kcal/mol)

CC(N)CCC(F)(F)F + [H][H] → FC(F)F + CCC(C)N; broken C-C in CC(N)CCC(F)(F)F 101.7, H-H in [H][H] 104.1; formed C-H in FC(F)F 106.6, C-H in CCC(C)N 100.8; ΔH 205.8 - 207.4 = -1.6 kcal/mol

C#CC(N)C(=O)NCO + ClCl → Cl + C#CC(N)C(=O)NC(O)Cl; broken H-C in C#CC(N)C(=O)NCO 92.3, Cl-Cl in ClCl 57.8; formed H-Cl in Cl 103.0, C-Cl in C#CC(N)C(=O)NC(O)Cl 78.7; ΔH 150.1 - 181.7 = -31.6 kcal/mol

C#CCC=C=C + BrBr → C=C=CBr + C#CCBr; broken C-C in C#CCC=C=C 67.4, Br-Br in BrBr 46.0; formed C-Br in C=C=CBr 57.3, C-Br in C#CCBr 56.5; ΔH 113.4 - 113.8 = -0.4 kcal/mol

CCC1(C(C)C)CC1 + O → CC(C)C1(O)CC1 + CC; broken C-C in CCC1(C(C)C)CC1 93.9, O-H in O 118.6; formed C-O in CC(C)C1(O)CC1 102.9, C-H in CC 101.0; ΔH 212.5 - 203.9 = 8.6 kcal/mol

FCC=NCC(F)(F)F + N → NCC=NCC(F)(F)F + F; broken C-F in FCC=NCC(F)(F)F 99.0, N-H in N 107.2; formed C-N in NCC=NCC(F)(F)F 75.5, F-H in F 136.3; ΔH 206.2 - 211.8 = -5.6 kcal/mol